**Calculated conformers (isolated molecules, atoms numbered as in the SMILES, hydrogens last, ±0.4 kJ/mol)**

O=C(CF)C(=O)Cc1ccc(C(F)(F)F)cc1:

{"conformer": "1", "shape": "O1-C2-C3-F4 -1°; O1-C2-C5-O6 -171°; C2-C5-C7-C8 80°; C5-C7-C8-C9 81°; C10-C11-C12-F13 61°", "energy_above_the_lowest_kj_per_mol": 0.00}
{"conformer": "2", "shape": "O1-C2-C3-F4 0°; O1-C2-C5-O6 171°; C2-C5-C7-C8 -80°; C5-C7-C8-C9 -80°; C10-C11-C12-F13 142°", "energy_above_the_lowest_kj_per_mol": 0.00}
{"conformer": "3", "shape": "O1-C2-C3-F4 2°; O1-C2-C5-O6 173°; C2-C5-C7-C8 -81°; C5-C7-C8-C9 -83°; C10-C11-C12-F13 98°", "energy_above_the_lowest_kj_per_mol": 0.05}
{"conformer": "4", "shape": "O1-C2-C3-F4 0°; O1-C2-C5-O6 -175°; C2-C5-C7-C8 82°; C5-C7-C8-C9 83°; C10-C11-C12-F13 130°", "energy_above_the_lowest_kj_per_mol": 0.16}
{"conformer": "5", "shape": "O1-C2-C3-F4 0°; O1-C2-C5-O6 180°; C2-C5-C7-C8 180°; C5-C7-C8-C9 -89°; C10-C11-C12-F13 89°", "energy_above_the_lowest_kj_per_mol": 4.46}

CO[C@@H](O)[C@@H]1C[C@](CN)(N(C)C)C[C@@]1(N)OC(=O)c1cnno1:

{"conformer": "1", "shape": "C1-O2-C3-O4 62°; O2-C3-O4-H28 78°; O2-C3-C5-C6 -64°; C6-C7-C8-N9 48°; C7-C8-N9-H34 179°; hydrogen bond O4-H···N10 1.83 Å; hydrogen bond N15-H···O18 2.29 Å", "energy_above_the_lowest_kj_per_mol": 0.00}
{"conformer": "2", "shape": "C1-O2-C3-O4 66°; O2-C3-O4-H28 -178°; O2-C3-C5-C6 -60°; C6-C7-C8-N9 171°; C7-C8-N9-H34 53°; hydrogen bond O4-H···N15 2.06 Å; hydrogen bond N15-H···O18 2.24 Å", "energy_above_the_lowest_kj_per_mol": 9.23}
{"conformer": "3", "shape": "C1-O2-C3-O4 159°; O2-C3-O4-H28 -46°; O2-C3-C5-C6 -65°; C6-C7-C8-N9 -71°; C7-C8-N9-H34 -34°; hydrogen bond N15-H···O4 2.17 Å", "energy_above_the_lowest_kj_per_mol": 18.34}
{"conformer": "4", "shape": "C1-O2-C3-O4 63°; O2-C3-O4-H28 99°; O2-C3-C5-C6 68°; C6-C7-C8-N9 154°; C7-C8-N9-H34 -83°; hydrogen bond O4-H···O18 1.93 Å; hydrogen bond N15-H···O2 1.99 Å", "energy_above_the_lowest_kj_per_mol": 22.37}
{"conformer": "5", "shape": "C1-O2-C3-O4 64°; O2-C3-O4-H28 64°; O2-C3-C5-C6 169°; C6-C7-C8-N9 -68°; C7-C8-N9-H34 -174°", "energy_above_the_lowest_kj_per_mol": 23.07}